Calculated bonds broken and formed (isolated molecules, 298.15 K, bond dissociation enthalpies in kcal/mol, machine-learned potential, ±0.4 kcal/mol):

CF (fluoromethane) + F (hydrogen fluoride) -> FF (fluorine) + C (methane): ΔH 103.6 kcal/mol
  broken: F-C in CF (fluoromethane) 110.3, F-H in F (hydrogen fluoride) 136.3
  formed: F-F in FF (fluorine) 38.3, C-H in C (methane) 104.7